Distorted molecules, calculated positions (Å) and forces (eV/Å, ±0.009). Atoms in the order of the SMILES, hydrogens last

F[C@@H]1[C@H]2CCC[C@@H]12

Energy above the relaxed shape: 0.235 eV

atom x y z Fx Fy Fz
F1 -1.491 1.867 -1.592 -0.594 0.764 -0.406
C2 -0.757 0.842 -1.140 1.604 -0.476 0.761
C3 -1.149 0.284 0.171 -0.103 -0.752 0.678
C4 -0.643 -1.137 0.508 -1.112 0.377 0.032
C5 0.813 -1.088 0.121 1.294 -2.429 0.464
C6 1.311 0.304 0.374 0.120 0.767 -0.995
C7 0.127 1.157 0.068 -2.052 0.252 -0.268
H8 -0.321 0.254 -1.937 -0.304 -0.151 -0.078
H9 -2.092 0.619 0.631 0.670 0.034 -0.345
H10 -1.174 -1.940 -0.026 0.077 0.329 0.123
H11 -0.790 -1.327 1.587 0.159 0.211 -0.444
H12 0.921 -1.391 -0.944 0.061 0.334 0.675
H13 1.398 -1.841 0.736 -0.527 0.708 -0.871
H14 2.127 0.562 -0.300 0.301 -0.076 0.226
H15 1.602 0.485 1.395 0.230 -0.135 0.377
H16 0.043 2.174 0.404 0.175 0.243 0.074

N#Cc1ccc([C@@H]2O[C@H]2C(F)(F)F)cc1

Energy above the relaxed shape: 11.989 eV

atom x y z Fx Fy Fz
N1 -5.450 -0.705 -0.738 11.071 -0.553 1.666
C2 -4.116 -0.735 -0.551 -13.401 0.832 -2.610
C3 -2.759 -0.471 -0.501 -1.716 0.142 -1.104
C4 -1.951 -0.348 -1.603 -10.738 -1.214 -3.018
C5 -0.762 -0.583 -1.400 6.601 -0.118 -13.402
C6 -0.189 -0.445 -0.381 11.368 0.747 21.467
C7 1.467 -0.307 -0.052 -2.674 -1.136 -3.471
O8 2.047 -0.708 1.181 -0.636 -1.863 1.301
C9 1.977 0.611 0.943 2.779 4.018 -3.297
C10 3.337 1.349 0.511 -3.165 -4.048 0.195
F11 4.025 1.580 1.503 3.785 0.203 7.303
F12 3.271 2.486 -0.006 -2.312 4.215 -3.825
F13 4.030 0.556 -0.217 1.541 -2.175 -2.855
C14 -0.864 -0.510 1.185 -15.927 -0.395 -28.543
C15 -2.306 -0.496 0.749 6.626 -0.716 8.316
H16 -2.251 -0.618 -2.621 -1.043 0.957 0.430
H17 -0.095 -0.426 -2.339 -0.710 -0.932 1.238
H18 2.089 -0.662 -0.936 -0.649 0.918 1.143
H19 1.534 1.424 1.462 -1.755 -0.345 1.175
H20 -0.377 -0.460 1.823 13.363 1.298 18.958
H21 -2.688 -0.680 1.756 -2.410 0.165 -1.066